Enthalpies of isomers, calculated (gas phase, 298.15 K)

C8H7F3O2 (±0.01 eV)

isomer: enthalpy above the lowest of these (eV)
C#CCCC(=O)/C=C/OC(F)(F)F: 0.000
C#CCCC(=O)/C=C\OC(F)(F)F: 0.074

C8H15NO3 (±0.02 eV)

CC(=O)NCC(C)(C)OC(C)=O: 0.000
CC(=O)NC(C)(C)COC(C)=O: 0.065
CC(=O)C[C@H](OC(C)=O)N(C)C: 1.100
CC(=O)O[C@H](C[C@H]1CO1)N(C)C: 2.375
CC(=O)O[C@H](CN(C)C)[C@H]1CO1: 2.615

C14H20NPS (±0.012 eV)

CP(C)c1ccc(/C=N/[C@H]2CCCSC2)cc1: 0.000
CP(C)c1ccc(/C=N\[C@H]2CCCSC2)cc1: 0.473

C12H12O2S2 (±0.03 eV)

CS(=O)(=O)c1cccc(Cc2cccs2)c1: 0.000
CS(=O)(=O)[C@H](c1ccccc1)c1cccs1: 0.041
COc1ccc(-c2ccc([S@](C)=O)s2)cc1: 0.927

C12H13FO (±0.01 eV)

O/C(=C\C1CC1)Cc1ccc(F)cc1: 0.000
O/C(=C/C1CC1)Cc1ccc(F)cc1: 0.126

C5H11N4OPS2 (±0.01 eV)

CP(C)[C@H](O)[C@H](N)Sc1nnsn1: 0.000
CP(C)[C@H](O)[C@@H](N)Sc1nnsn1: 0.012

C14H18 (±0.01 eV)

C=C[C@H]1CCC[C@@H](c2ccccc2)C1: 0.000
C=C[C@H]1CCC[C@H](c2ccccc2)C1: 0.073

C12H17NO (±0.01 eV)

Nc1ccc([C@H]2CC[C@@H]2CCO)cc1: 0.000
Nc1ccc([C@H]2CC[C@H]2CCO)cc1: 0.070